## Computed conformers (isolated molecules, atoms numbered as in the SMILES, hydrogens last, ±0.1 kcal/mol)

### Cc1ccc(C[C@@](O)(C#N)CF)cc1

conformer  shape                                                                      energy above the lowest (kcal/mol)
1          C4-C5-C6-C7 90°; C5-C6-C7-O8 -57°; C6-C7-O8-H22 50°; C6-C7-C11-F12 -58°    0.00
2          C4-C5-C6-C7 79°; C5-C6-C7-O8 173°; C6-C7-O8-H22 -173°; C6-C7-C11-F12 171°  0.16
3          C4-C5-C6-C7 -74°; C5-C6-C7-O8 68°; C6-C7-O8-H22 -171°; C6-C7-C11-F12 177°  0.74
4          C4-C5-C6-C7 84°; C5-C6-C7-O8 179°; C6-C7-O8-H22 -71°; C6-C7-C11-F12 62°    0.78
5          C4-C5-C6-C7 82°; C5-C6-C7-O8 -65°; C6-C7-O8-H22 -174°; C6-C7-C11-F12 173°  1.08

### N#C[C@@](N)(O)CC(F)F

conformer  shape                                                                       energy above the lowest (kcal/mol)
1          C2-C3-N4-H10 -77°; C2-C3-O5-H12 -158°; C2-C3-C6-C7 51°; C3-C6-C7-F8 180°    0.00
2          C2-C3-N4-H10 57°; C2-C3-O5-H12 -57°; C2-C3-C6-C7 -167°; C3-C6-C7-F8 -64°    0.16
3          C2-C3-N4-H10 51°; C2-C3-O5-H12 -53°; C2-C3-C6-C7 -68°; C3-C6-C7-F8 -176°    1.13
4          C2-C3-N4-H10 -163°; C2-C3-O5-H12 -73°; C2-C3-C6-C7 -68°; C3-C6-C7-F8 -174°  1.52
5          C2-C3-N4-H10 56°; C2-C3-O5-H12 72°; C2-C3-C6-C7 -59°; C3-C6-C7-F8 67°       2.09

### N#C[C@@](O)(Br)CC(F)(F)F

conformer  shape                                                    energy above the lowest (kcal/mol)
1          C2-C3-O4-H11 49°; C2-C3-C6-C7 69°; C3-C6-C7-F8 72°       0.00
2          C2-C3-O4-H11 -176°; C2-C3-C6-C7 -176°; C3-C6-C7-F8 -41°  0.98
3          C2-C3-O4-H11 56°; C2-C3-C6-C7 -48°; C3-C6-C7-F8 63°      1.08
4          C2-C3-O4-H11 56°; C2-C3-C6-C7 171°; C3-C6-C7-F8 171°     1.39
5          C2-C3-O4-H11 -71°; C2-C3-C6-C7 59°; C3-C6-C7-F8 -72°     2.45

### N#CC(O)(C#N)CCCl

conformer  shape                                                   energy above the lowest (kcal/mol)
1          C2-C3-O4-H10 -74°; C2-C3-C7-C8 48°; C3-C7-C8-Cl9 63°    0.00
2          C2-C3-O4-H10 60°; C2-C3-C7-C8 180°; C3-C7-C8-Cl9 179°   0.05
3          C2-C3-O4-H10 60°; C2-C3-C7-C8 -59°; C3-C7-C8-Cl9 -179°  0.27
4          C2-C3-O4-H10 69°; C2-C3-C7-C8 -45°; C3-C7-C8-Cl9 -67°   1.21
5          C2-C3-O4-H10 63°; C2-C3-C7-C8 169°; C3-C7-C8-Cl9 73°    1.43

### N#CC(O)(C#N)CCl

conformer  shape                                energy above the lowest (kcal/mol)
1          C2-C3-O4-H9 -69°; C2-C3-C7-Cl8 66°   0.00
2          C2-C3-O4-H9 60°; C2-C3-C7-Cl8 -60°   0.64
3          C2-C3-O4-H9 55°; C2-C3-C7-Cl8 58°    1.20
4          C2-C3-O4-H9 -62°; C2-C3-C7-Cl8 180°  2.93

### N#CC(O)(C#N)Cc1ccc(F)cc1

conformer  shape                                                 energy above the lowest (kcal/mol)
1          C2-C3-O4-H15 -60°; C2-C3-C7-C8 60°; C3-C7-C8-C9 90°   0.00
2          C2-C3-O4-H15 71°; C2-C3-C7-C8 -67°; C3-C7-C8-C9 87°   0.31
3          C2-C3-O4-H15 177°; C2-C3-C7-C8 -62°; C3-C7-C8-C9 88°  1.83
4          C2-C3-O4-H15 171°; C2-C3-C7-C8 59°; C3-C7-C8-C9 89°   2.83